Reaction enthalpies from bond strengths, computed (isolated molecules, 298.15 K, bond dissociation enthalpies in kJ/mol, from a machine-learned potential, ±2 kJ/mol)

NCC1CC1C=CCCl + water, O -> hydroxylamine, NO + CC1CC1C=CCCl: ΔH 170.1 kJ/mol
  broken: N-C in NCC1CC1C=CCCl 349.7, O-H in water, O 496.4
  formed: N-O in hydroxylamine, NO 265.9, C-H in CC1CC1C=CCCl 410.1